**Computed electron affinities of radicals (isolated molecules, 298.15 K, from a machine-learned potential, ±0.5 kcal/mol)**

radical	anion	electron affinity (kcal/mol)
C=C[CH]S(=O)(=O)NCO	C=C[CH-]S(=O)(=O)NCO	52.2
C=CCS(=O)(=O)[N]CO	C=CCS(=O)(=O)[N-]CO	78.3
C=CCS(=O)(=O)NC[O]	C=CCS(=O)(=O)NC[O-]	70.3